## Computed bonds broken and formed (gas phase, 298.15 K, bond dissociation enthalpies in kJ/mol, from a machine-learned potential, ±2 kJ/mol)

C=CCC(=O)C(=O)C(C)(C)C + ClCl → C=CCCl + CC(C)(C)C(=O)C(=O)Cl: ΔH -98.1 kJ/mol
  broken: C-C in C=CCC(=O)C(=O)C(C)(C)C 278.0, Cl-Cl in ClCl 242.0
  formed: C-Cl in C=CCCl 290.4, C-Cl in CC(C)(C)C(=O)C(=O)Cl 327.7